Bond lengths and angles of CP(C)Cn1ncc(C(F)(F)F)n1, calculated (isolated molecules, atoms numbered as in the SMILES, hydrogens last):

bond: length (Å)
- C1-P2: 1.832
- P2-C3: 1.832
- P2-C4: 1.858
- C4-N5: 1.451
- N5:N6: 1.326
- N6:C7: 1.335
- C7:C8: 1.392
- C8-C9: 1.488
- C9-F10: 1.337
- C9-F11: 1.335
- C9-F12: 1.334
- C8:N13: 1.335
- N13:N5: 1.319
- C1-H14: 1.089
- C1-H15: 1.089
- C1-H16: 1.090
- C3-H17: 1.089
- C3-H18: 1.089
- C3-H19: 1.089
- C4-H20: 1.088
- C4-H21: 1.087
- C7-H22: 1.074

angle: value (degrees)
- C1-P2-C3: 100.0
- C1-P2-C4: 100.4
- C3-P2-C4: 100.3
- P2-C4-N5: 116.6
- C4-N5-N6: 122.0
- C4-N5-N13: 122.0
- N6-N5-N13: 116.0
- N5-N6-C7: 103.7
- N6-C7-C8: 108.0
- C7-C8-C9: 129.6
- C7-C8-N13: 109.2
- C9-C8-N13: 121.2
- C8-C9-F10: 109.9
- C8-C9-F11: 112.0